## Computed reaction enthalpies from bond strengths (isolated molecules, 298.15 K, bond dissociation enthalpies in kcal/mol, ±0.5 kcal/mol)

CN(C=O)CC#N + S -> N#CCN(C=O)CS + [H][H]
Broken: C-H in CN(C=O)CC#N 95.2, S-H in S 90.9
Formed: C-S in N#CCN(C=O)CS 69.0, H-H in [H][H] 104.1
ΔH = 186.1 - 173.1 = 13.0 kcal/mol

C=CCCC=CC(F)F + BrBr -> C=CCCBr + FC(F)C=CBr
Broken: C-C in C=CCCC=CC(F)F 102.4, Br-Br in BrBr 46.0
Formed: C-Br in C=CCCBr 71.2, C-Br in FC(F)C=CBr 79.6
ΔH = 148.4 - 150.8 = -2.4 kcal/mol